Calculated bond dissociation enthalpies of O=[N+]([O-])C1CC(F)CO1 (gas phase, 298.15 K, ±2 kJ/mol)

bond: radicals formed | bond dissociation enthalpy (kJ/mol)
- C-F: O=[N+]([O-])C1C[CH]CO1 + [F] | 467.1
- C-H: O=[N+]([O-])[C]1CC(F)CO1 + [H] | 386.8
- C-H: O=[N+]([O-])C1[CH]C(F)CO1 + [H] | 419.5
- C-H: O=[N+]([O-])C1C[C](F)CO1 + [H] | 424.5
- C-H: O=[N+]([O-])C1CC(F)[CH]O1 + [H] | 404.4
- C-N: O=[N+][O-] + FC1C[CH]OC1 | 247.3